Bonds broken and formed, computed (isolated molecules, 298.15 K, bond dissociation enthalpies in kJ/mol, ±2 kJ/mol)

C=Cc1cc(S)nc(O)n1 + Cl (hydrogen chloride) → C=Cc1cc(Cl)nc(O)n1 + S (hydrogen sulfide); broken C-S in C=Cc1cc(S)nc(O)n1 360.5, Cl-H in Cl (hydrogen chloride) 431.1; formed C-Cl in C=Cc1cc(Cl)nc(O)n1 388.7, S-H in S (hydrogen sulfide) 380.5; ΔH 791.6 - 769.2 = 22.4 kJ/mol

C=Cc1nc(Br)cc(C=O)n1 + F (hydrogen fluoride) → O=CF + C=Cc1nccc(Br)n1; broken C-C in C=Cc1nc(Br)cc(C=O)n1 383.2, F-H in F (hydrogen fluoride) 570.3; formed C-F in O=CF 504.0, C-H in C=Cc1nccc(Br)n1 447.5; ΔH 953.5 - 951.5 = 2.0 kJ/mol

C=Cc1nc(CN)cc(CO)n1 + F (hydrogen fluoride) → C=Cc1nc(F)cc(CN)n1 + CO (methanol); broken C-C in C=Cc1nc(CN)cc(CO)n1 406.8, F-H in F (hydrogen fluoride) 570.3; formed C-F in C=Cc1nc(F)cc(CN)n1 529.0, C-H in CO (methanol) 401.6; ΔH 977.1 - 930.6 = 46.5 kJ/mol